Isomers of C8H15NOS (computed, gas phase, 298.15 K, from a machine-learned potential, ±0.009 eV):

| isomer | relative enthalpy (eV) |
| --- | --- |
| C1CCN[C@H]2SCO[C@@H]2CC1 | 0.082 |
| C1CCN[C@H]2SCO[C@H]2CC1 | 0.000 |